Proton affinities of CC(=O)NC1CCCC(Br)C1, computed (isolated molecules, 298.15 K, from a machine-learned potential, ±0.5 kcal/mol)

| ion formed | atom | proton affinity (kcal/mol) |
| --- | --- | --- |
| CC(=[OH+])NC1CCCC(Br)C1 | O | 216.1 |